# Heats of reaction, calculated (gas phase, 298.15 K, from a machine-learned potential, ±4 kJ/mol)

reaction: type | heat of reaction (kJ/mol)
CC(=O)Cc1cc(-c2ccc(C#N)cc2)no1 + methylamine (CN) ⇌ CN=C(C)Cc1cc(-c2ccc(C#N)cc2)no1 + water (O): imine formation with methylamine | -4.5